Calculated geometry and vibrations (isolated molecules, Å, at the energy minimum)

C=CCOc1cccc(CN)c1/C=C/c1ccccc1C(=O)OC, C20H21NO3

45
C=CCOc1cccc(CN)c1/C=C/c1ccccc1C(=O)OC C20H21NO3
C -4.711 -1.232 3.209
C -4.396 -0.615 2.073
C -3.995 -1.339 0.834
O -2.721 -0.843 0.444
C -2.182 -1.333 -0.708
C -2.787 -2.311 -1.483
C -2.149 -2.747 -2.643
C -0.931 -2.209 -3.011
C -0.307 -1.229 -2.230
C 1.025 -0.703 -2.712
N 2.166 -1.589 -2.451
C -0.928 -0.783 -1.058
C -0.403 0.268 -0.169
C 0.852 0.376 0.287
C 1.254 1.424 1.243
C 0.337 1.782 2.242
C 0.624 2.754 3.187
C 1.861 3.389 3.175
C 2.791 3.038 2.212
C 2.507 2.069 1.244
C 3.611 1.842 0.263
O 4.717 2.310 0.395
O 3.268 1.091 -0.792
C 4.324 0.898 -1.748
H -4.669 -2.310 3.291
H -5.024 -0.679 4.082
H -4.434 0.466 2.004
H -3.942 -2.415 1.019
H -4.716 -1.159 0.031
H -3.738 -2.736 -1.203
H -2.620 -3.502 -3.257
H -0.452 -2.534 -3.926
H 0.969 -0.562 -3.792
H 1.241 0.266 -2.268
H 1.986 -2.497 -2.862
H 2.248 -1.753 -1.455
H -1.137 0.990 0.167
H 1.606 -0.332 -0.018
H -0.608 1.258 2.283
H -0.110 3.000 3.941
H 2.100 4.142 3.911
H 3.762 3.509 2.179
H 5.195 0.472 -1.258
H 4.598 1.852 -2.190
H 3.918 0.212 -2.483

Frequencies (harmonic, cm-1): 15, 26, 36, 42, 60, 75, 86, 92, 111, 116, 124, 151, 170, 183, 191, 198, 219, 240, 247, 281, 295, 316, 334, 354, 365, 389, 402, 444, 455, 493, 516, 532, 555, 560, 570, 629, 643, 662, 685, 716, 742, 752, 769, 804, 816, 822, 848, 861, 884, 887, 889, 909, 920, 946, 954, 978, 982, 991, 993, 994, 1009, 1010, 1023, 1071, 1088, 1095, 1105, 1108, 1153, 1166, 1179, 1185, 1188, 1194, 1214, 1230, 1234, 1274, 1276, 1278, 1293, 1307, 1317, 1325, 1330, 1339, 1356, 1377, 1393, 1396, 1466, 1475, 1487, 1492, 1501, 1505, 1509, 1510, 1517, 1520, 1610, 1626, 1644, 1647, 1664, 1689, 1702, 1763, 3006, 3058, 3059, 3064, 3127, 3147, 3147, 3161, 3166, 3170, 3182, 3187, 3194, 3195, 3204, 3218, 3218, 3224, 3242, 3486, 3567
Zero-point energy: 231.9 kcal/mol
Entropy at 298.15 K (vibrations below 60 cm^-1 counted as 60): 670.0 J/(mol K)
Rotational constants (GHz): 0.296, 0.162, 0.107

C=CCOc1cccc(CN)c1/C=C\c1ccccc1C(=O)OC, C20H21NO3

45
C=CCOc1cccc(CN)c1/C=C\c1ccccc1C(=O)OC C20H21NO3
C -2.173 5.533 1.722
C -2.489 4.643 0.785
C -1.547 4.214 -0.287
O -1.455 2.797 -0.232
C -0.691 2.182 -1.179
C 0.048 2.863 -2.136
C 0.804 2.130 -3.050
C 0.814 0.749 -3.000
C 0.080 0.054 -2.031
C 0.136 -1.460 -2.053
N 1.458 -2.040 -1.800
C -0.680 0.774 -1.104
C -1.535 0.144 -0.073
C -1.133 -0.672 0.909
C 0.276 -0.986 1.211
C 1.190 0.070 1.303
C 2.525 -0.153 1.605
C 2.979 -1.448 1.838
C 2.088 -2.508 1.768
C 0.744 -2.290 1.452
C -0.168 -3.455 1.296
O -1.271 -3.412 0.806
O 0.378 -4.594 1.755
C -0.443 -5.751 1.572
H -2.888 5.841 2.470
H -1.187 5.977 1.763
H -3.475 4.195 0.760
H -0.562 4.666 -0.135
H -1.919 4.514 -1.271
H 0.046 3.941 -2.183
H 1.374 2.652 -3.806
H 1.390 0.191 -3.728
H -0.563 -1.878 -1.334
H -0.182 -1.801 -3.040
H 1.808 -1.718 -0.905
H 2.117 -1.711 -2.494
H -2.592 0.378 -0.131
H -1.885 -1.123 1.541
H 0.831 1.077 1.141
H 3.209 0.682 1.664
H 4.018 -1.630 2.075
H 2.428 -3.518 1.937
H -1.383 -5.637 2.106
H 0.130 -6.578 1.976
H -0.649 -5.903 0.516

Frequencies (harmonic, cm-1): 17, 23, 38, 47, 59, 62, 84, 92, 105, 121, 133, 146, 152, 169, 182, 205, 224, 254, 265, 286, 314, 325, 338, 353, 367, 405, 425, 444, 456, 490, 509, 533, 552, 560, 597, 626, 652, 671, 683, 722, 733, 752, 763, 779, 800, 803, 819, 845, 877, 884, 888, 898, 918, 945, 951, 972, 978, 982, 986, 1007, 1009, 1009, 1024, 1066, 1084, 1102, 1109, 1110, 1162, 1170, 1175, 1180, 1186, 1186, 1194, 1218, 1226, 1246, 1272, 1274, 1287, 1300, 1313, 1316, 1334, 1339, 1375, 1392, 1398, 1425, 1466, 1476, 1481, 1493, 1496, 1502, 1508, 1509, 1517, 1523, 1613, 1624, 1644, 1645, 1663, 1686, 1702, 1772, 3004, 3051, 3054, 3065, 3131, 3147, 3148, 3155, 3166, 3173, 3179, 3184, 3192, 3192, 3197, 3206, 3221, 3227, 3241, 3490, 3573
Zero-point energy: 231.7 kcal/mol
Entropy at 298.15 K (vibrations below 60 cm^-1 counted as 60): 669.5 J/(mol K)
Rotational constants (GHz): 0.393, 0.143, 0.131

C#C[C@@H]1CC[C@H](C2CCC2)C1=O, C11H14O

26
C#C[C@@H]1CC[C@H](C2CCC2)C1=O C11H14O
C -4.132 -0.975 0.331
C -3.158 -0.810 -0.358
C -1.958 -0.625 -1.156
C -0.909 -1.739 -1.052
C 0.388 -1.051 -1.493
C 0.318 0.340 -0.857
C 0.864 0.363 0.564
C 2.390 0.212 0.761
C 2.290 1.241 1.909
C 0.947 1.713 1.310
C -1.171 0.655 -0.808
O -1.659 1.719 -0.536
H -4.995 -1.112 0.933
H -2.240 -0.501 -2.208
H -0.838 -2.069 -0.016
H -1.164 -2.603 -1.660
H 0.408 -0.967 -2.581
H 1.277 -1.600 -1.187
H 0.832 1.108 -1.437
H 0.339 -0.369 1.184
H 2.784 -0.777 0.989
H 2.928 0.624 -0.093
H 2.144 0.748 2.869
H 3.089 1.972 2.002
H 1.089 2.530 0.603
H 0.137 1.971 1.986

Frequencies (harmonic, cm-1): 28, 61, 110, 123, 134, 171, 211, 274, 347, 368, 394, 470, 486, 577, 598, 647, 648, 651, 662, 765, 787, 833, 866, 911, 935, 939, 950, 965, 981, 1018, 1030, 1069, 1082, 1111, 1127, 1150, 1190, 1203, 1212, 1242, 1257, 1261, 1266, 1273, 1289, 1294, 1302, 1313, 1347, 1361, 1392, 1482, 1490, 1498, 1511, 1517, 1802, 2180, 3014, 3035, 3048, 3053, 3067, 3068, 3070, 3072, 3105, 3114, 3126, 3127, 3140, 3466
Zero-point energy: 139.6 kcal/mol
Entropy at 298.15 K (vibrations below 60 cm^-1 counted as 60): 442.0 J/(mol K)
Rotational constants (GHz): 1.677, 0.606, 0.538

C=C[C@@H](CF)OC/C=C/COC, C9H15FO2

27
C=C[C@@H](CF)OC/C=C/COC C9H15FO2
C 0.599 -3.768 -0.417
C 0.007 -3.238 0.651
C -0.663 -1.896 0.652
C -2.131 -2.041 0.971
F -2.785 -0.835 0.783
O -0.109 -1.059 1.654
C 1.134 -0.493 1.283
C 1.009 0.730 0.425
C -0.143 1.338 0.157
C -0.268 2.571 -0.673
O 0.989 2.985 -1.151
C 0.886 4.175 -1.894
H 1.071 -4.739 -0.378
H 0.626 -3.238 -1.361
H -0.000 -3.770 1.596
H -0.563 -1.428 -0.334
H -2.591 -2.778 0.314
H -2.261 -2.334 2.013
H 1.639 -0.238 2.216
H 1.756 -1.242 0.779
H 1.932 1.132 0.026
H -1.069 0.942 0.557
H -0.947 2.385 -1.517
H -0.723 3.371 -0.074
H 0.227 4.046 -2.759
H 0.497 4.992 -1.279
H 1.883 4.431 -2.240

Frequencies (harmonic, cm-1): 32, 46, 69, 75, 87, 112, 134, 186, 199, 226, 237, 253, 280, 318, 356, 407, 476, 505, 590, 684, 728, 740, 850, 906, 950, 957, 989, 1006, 1021, 1038, 1049, 1066, 1082, 1103, 1141, 1159, 1174, 1183, 1188, 1235, 1271, 1279, 1299, 1304, 1313, 1323, 1328, 1368, 1407, 1427, 1435, 1466, 1481, 1500, 1500, 1503, 1507, 1522, 1692, 1736, 2962, 2985, 2994, 3007, 3026, 3049, 3063, 3072, 3125, 3140, 3142, 3157, 3174, 3178, 3236
Zero-point energy: 144.1 kcal/mol
Entropy at 298.15 K (vibrations below 60 cm^-1 counted as 60): 499.4 J/(mol K)
Rotational constants (GHz): 1.453, 0.401, 0.357

C#CCC[SiH2]CCl, C5H9ClSi

16
C#CCC[SiH2]CCl C5H9ClSi
C 0.985 1.209 2.125
C -0.057 1.083 1.532
C -1.308 0.937 0.788
C -1.093 0.521 -0.675
Si -0.310 -1.162 -0.920
C 1.551 -1.136 -0.664
Cl 2.284 0.029 -1.816
H 1.900 1.330 2.649
H -1.844 1.886 0.830
H -1.934 0.202 1.297
H -0.483 1.267 -1.188
H -2.061 0.509 -1.181
H -0.568 -1.636 -2.294
H -0.892 -2.125 0.044
H 1.825 -0.810 0.335
H 2.004 -2.105 -0.861

Frequencies (harmonic, cm-1): 14, 62, 114, 151, 178, 232, 271, 334, 477, 549, 603, 635, 643, 654, 704, 749, 780, 810, 881, 924, 946, 960, 1047, 1133, 1166, 1202, 1209, 1314, 1362, 1442, 1453, 1490, 2174, 2224, 2254, 3038, 3042, 3079, 3085, 3093, 3155, 3464
Zero-point energy: 75.9 kcal/mol
Entropy at 298.15 K (vibrations below 60 cm^-1 counted as 60): 402.9 J/(mol K)
Rotational constants (GHz): 2.169, 1.188, 0.923

O=C(/C=C/CO)OC[SiH3], C5H10O3Si

19
O=C(/C=C/CO)OC[SiH3] C5H10O3Si
O 0.562 -0.732 1.724
C 0.257 -0.247 0.664
C -1.022 -0.448 -0.049
C -1.979 -1.194 0.502
C -3.308 -1.469 -0.123
O -3.463 -0.941 -1.422
O 1.066 0.575 -0.037
C 2.337 0.845 0.586
Si 3.281 2.019 -0.538
H -1.150 0.042 -1.002
H -1.792 -1.639 1.473
H -3.491 -2.549 -0.109
H -4.091 -1.014 0.485
H -2.856 -1.399 -2.006
H 2.171 1.277 1.574
H 2.873 -0.093 0.740
H 2.526 3.273 -0.703
H 3.497 1.392 -1.855
H 4.583 2.301 0.096

Frequencies (harmonic, cm-1): 38, 72, 75, 86, 149, 171, 226, 229, 235, 298, 308, 413, 514, 596, 622, 691, 726, 826, 845, 868, 928, 939, 960, 962, 977, 986, 1026, 1049, 1135, 1190, 1219, 1247, 1295, 1311, 1348, 1390, 1420, 1480, 1493, 1715, 1783, 2258, 2268, 2272, 3011, 3049, 3080, 3097, 3165, 3214, 3840
Zero-point energy: 90.2 kcal/mol
Entropy at 298.15 K (vibrations below 60 cm^-1 counted as 60): 443.4 J/(mol K)
Rotational constants (GHz): 3.410, 0.474, 0.421